# Bond dissociation enthalpies (calculated, gas phase, 298.15 K, ±0.02 eV)

## O=CC1COC(F)C1

| bond | radicals formed | bond dissociation enthalpy (eV) |
| --- | --- | --- |
| C-C | formyl radical, [CH]=O + FC1C[CH]CO1 | 3.506 |
| C-H | O=C[C]1COC(F)C1 + hydrogen atom, [H] | 3.826 |
| C-H | O=[C]C1COC(F)C1 + hydrogen atom, [H] | 3.900 |
| C-H | O=CC1[CH]OC(F)C1 + hydrogen atom, [H] | 4.156 |
| C-H | O=CC1[CH]C(F)OC1 + hydrogen atom, [H] | 4.341 |
| C-H | O=CC1CO[C](F)C1 + hydrogen atom, [H] | 4.396 |
| C-F | O=CC1C[CH]OC1 + fluorine atom, [F] | 5.100 |

## C=CC=CCC(F)(F)F

| bond | radicals formed | bond dissociation enthalpy (eV) |
| --- | --- | --- |
| C-C | [CH2]C=CC=C + F[C](F)F | 3.514 |
| C-H | C=CC=C[CH]C(F)(F)F + hydrogen atom, [H] | 3.575 |
| C-H | C=[C]C=CCC(F)(F)F + hydrogen atom, [H] | 4.379 |
| C-H | C=C[C]=CCC(F)(F)F + hydrogen atom, [H] | 4.451 |
| C-C | [CH]=CC=C + [CH2]C(F)(F)F | 4.539 |
| C-H | C=CC=[C]CC(F)(F)F + hydrogen atom, [H] | 4.805 |
| C-H | [CH]=CC=CCC(F)(F)F + hydrogen atom, [H] | 4.852 |
| C-C | vinyl radical, [CH]=C + [CH]=CCC(F)(F)F | 5.056 |
| C-F | C=CC=CC[C](F)F + fluorine atom, [F] | 5.545 |